Electron affinities of radicals (calculated, isolated molecules, 298.15 K, machine-learned potential, ±0.02 eV):

{"radical": "[CH2]S(=O)C=CC#N", "anion": "[CH2-]S(=O)C=CC#N", "electron_affinity_ev": 2.514}
{"radical": "[C]#CC=CC(=O)CC(C)C", "anion": "[C-]#CC=CC(=O)CC(C)C", "electron_affinity_ev": 3.744}
{"radical": "C#CC=CC(=O)[CH]C(C)C", "anion": "C#CC=CC(=O)[CH-]C(C)C", "electron_affinity_ev": 2.227}
{"radical": "[C]#CC=CC(=O)CCC(C)=O", "anion": "[C-]#CC=CC(=O)CCC(C)=O", "electron_affinity_ev": 3.750}
{"radical": "C#CC=CC(=O)[CH]CC(C)=O", "anion": "C#CC=CC(=O)[CH-]CC(C)=O", "electron_affinity_ev": 2.621}
{"radical": "C#CC=CC(=O)C[CH]C(C)=O", "anion": "C#CC=CC(=O)C[CH-]C(C)=O", "electron_affinity_ev": 2.098}
{"radical": "C#CC=CC(=O)CCC([CH2])=O", "anion": "C#CC=CC(=O)CCC([CH2-])=O", "electron_affinity_ev": 2.311}